Enthalpies of isomers, computed (isolated molecules, 298.15 K, from a machine-learned potential, ±0.2 kcal/mol):

C10H14O2S

isomer,relative enthalpy (kcal/mol)
C=C[C@@H](S/C=C/C(=O)OC)C(=C)C,0.0
C=C[C@@H](S/C=C\C(=O)OC)C(=C)C,0.2

C11H8N2

isomer,relative enthalpy (kcal/mol)
N#CC/C=C/c1ccc(C#N)cc1,0.0
N#CC/C=C\c1ccc(C#N)cc1,2.3

C6H10BrNOS

isomer,relative enthalpy (kcal/mol)
C=C[C@@H](Br)N/C=C\[S@@](C)=O,0.0
C=C[C@@H](Br)N/C=C\[S@](C)=O,0.4
C=C[C@@H](Br)N/C=C/[S@@](C)=O,2.3
C=C[C@@H](Br)N/C=C/[S@](C)=O,2.8